Proton affinities (calculated, isolated molecules, 298.15 K, machine-learned potential, ±2 kJ/mol)

**CSCOC(=S)Cc1ccc(F)cc1**

{"ion_formed": "CSCOC(=[SH+])Cc1ccc(F)cc1", "atom": "S", "proton_affinity_kj_per_mol": 854.5}
{"ion_formed": "C[SH+]COC(=S)Cc1ccc(F)cc1", "atom": "S", "proton_affinity_kj_per_mol": 824.9}
{"ion_formed": "CSC[OH+]C(=S)Cc1ccc(F)cc1", "atom": "O", "proton_affinity_kj_per_mol": 775.1}

**CSCOC(C)=S**

{"ion_formed": "CSCOC(C)=[SH+]", "atom": "S", "proton_affinity_kj_per_mol": 857.9}
{"ion_formed": "C[SH+]COC(C)=S", "atom": "S", "proton_affinity_kj_per_mol": 832.4}
{"ion_formed": "CSC[OH+]C(C)=S", "atom": "O", "proton_affinity_kj_per_mol": 755.1}

**C[Si](C)(C)CC(=S)OCB(O)O**

{"ion_formed": "C[Si](C)(C)CC(=[SH+])OCB(O)O", "atom": "S", "proton_affinity_kj_per_mol": 887.4}
{"ion_formed": "C[Si](C)(C)CC(=S)[OH+]CB(O)O", "atom": "O", "proton_affinity_kj_per_mol": 795.7}

**C[Si](C)(C)CC(=S)OCN**

{"ion_formed": "C[Si](C)(C)CC(=[SH+])OCN", "atom": "S", "proton_affinity_kj_per_mol": 900.4}
{"ion_formed": "C[Si](C)(C)CC(=S)OC[NH3+]", "atom": "N", "proton_affinity_kj_per_mol": 899.0}

**Cc1ccc(CC(=S)OCC(C)C)cc1**

{"ion_formed": "Cc1ccc(CC(=[SH+])OCC(C)C)cc1", "atom": "S", "proton_affinity_kj_per_mol": 894.9}
{"ion_formed": "Cc1ccc(CC(=S)[OH+]CC(C)C)cc1", "atom": "O", "proton_affinity_kj_per_mol": 799.9}

**Cc1ccc(COC(=S)CC2CC2)cc1**

{"ion_formed": "Cc1ccc(COC(=[SH+])CC2CC2)cc1", "atom": "S", "proton_affinity_kj_per_mol": 895.6}
{"ion_formed": "Cc1ccc(C[OH+]C(=S)CC2CC2)cc1", "atom": "O", "proton_affinity_kj_per_mol": 803.9}

**FC(F)(F)CC(=S)OCCCl**

{"ion_formed": "FC(F)(F)CC(=[SH+])OCCCl", "atom": "S", "proton_affinity_kj_per_mol": 817.3}
{"ion_formed": "FC(F)(F)CC(=S)[OH+]CCCl", "atom": "O", "proton_affinity_kj_per_mol": 716.4}

**FC(F)(F)COC(=S)COc1ccccc1**

{"ion_formed": "FC(F)(F)COC(=[SH+])COc1ccccc1", "atom": "S", "proton_affinity_kj_per_mol": 827.4}
{"ion_formed": "FC(F)(F)COC(=S)C[OH+]c1ccccc1", "atom": "O", "proton_affinity_kj_per_mol": 814.4}